Conformers (calculated, isolated molecules, atoms numbered as in the SMILES, hydrogens last, ±0.1 kcal/mol)

O=C1C[C@H](S)CN1Cc1ccccc1

conformer,shape,ΔE (kcal/mol)
1,C3-C4-S5-H18 -62°; C6-N7-C8-C9 -72°; N7-C8-C9-C10 -69°,0.00
2,C3-C4-S5-H18 -57°; C6-N7-C8-C9 -64°; N7-C8-C9-C10 -72°,0.09
3,C3-C4-S5-H18 -57°; C6-N7-C8-C9 66°; N7-C8-C9-C10 -102°,0.19
4,C3-C4-S5-H18 176°; C6-N7-C8-C9 -66°; N7-C8-C9-C10 -74°,0.40
5,C3-C4-S5-H18 58°; C6-N7-C8-C9 68°; N7-C8-C9-C10 74°,0.81

O=C1C[C@H](S)CN1Cl

conformer,shape,ΔE (kcal/mol)
1,C3-C4-S5-H12 -57°,0.00
2,C3-C4-S5-H12 173°,0.23
3,C3-C4-S5-H12 -58°,0.35
4,C3-C4-S5-H12 -179°,1.11

O=C1C[C@H](S)CN1c1ccccc1

conformer,shape,ΔE (kcal/mol)
1,C3-C4-S5-H17 -57°; C6-N7-C8-C9 168°,0.00
2,C3-C4-S5-H17 -56°; C6-N7-C8-C9 -168°,0.06
3,C3-C4-S5-H17 73°; C6-N7-C8-C9 169°,0.41
4,C3-C4-S5-H17 -175°; C6-N7-C8-C9 13°,0.62
5,C3-C4-S5-H17 58°; C6-N7-C8-C9 13°,0.70

O=C1C[C@H]([N+](=O)[O-])CN1CO

conformer,shape,ΔE (kcal/mol)
1,C3-C4-N5-O6 -3°; C8-N9-C10-O11 82°; N9-C10-O11-H19 73°,0.00
2,C3-C4-N5-O6 -48°; C8-N9-C10-O11 -78°; N9-C10-O11-H19 -75°,0.47
3,C3-C4-N5-O6 -41°; C8-N9-C10-O11 -63°; N9-C10-O11-H19 -67°,0.52
4,C3-C4-N5-O6 25°; C8-N9-C10-O11 -81°; N9-C10-O11-H19 -74°,0.76
5,C3-C4-N5-O6 -55°; C8-N9-C10-O11 78°; N9-C10-O11-H19 76°,1.06